A distorted molecule, calculated positions (Å), displacements from the relaxed shape (Å), forces (meV/Å, ±9) and work on the way back, half of force times distance (meV). Atoms in the order of the SMILES, hydrogens last

# COCC=C=CC(N)=O

atom  x (Å)   y (Å)   z (Å)   dx (Å)  dy (Å)  dz (Å)  Fx (meV/Å)  Fy (meV/Å)  Fz (meV/Å)  work (meV)
C1    -1.603  1.069   1.427   0.000   0.000   0.000   -20         27          -25         0
O2    -2.111  1.516   0.188   0.000   0.000   0.000   -21         12          43          0
C3    -1.780  0.648   -0.874  0.000   0.000   0.000   336         -209        -41         0
C4    -0.331  0.766   -1.280  0.000   0.000   0.000   3098        -3871       105         0
C5    0.582   -0.344  -1.259  0.083   -0.101  0.002   -10664      13302       -620        1115
C6    1.308   -1.273  -1.204  0.000   0.000   0.000   6622        -8507       319         0
C7    2.131   -1.619  -0.010  0.000   0.000   0.000   427         -367        331         0
N8    2.081   -0.741  1.029   0.000   0.000   0.000   -26         23          -108        0
O9    2.781   -2.646  0.023   0.000   0.000   0.000   -38         59          13          0
H10   -1.968  0.064   1.658   0.000   0.000   0.000   4           -4          1           0
H11   -1.956  1.764   2.182   0.000   0.000   0.000   4           0           8           0
H12   -0.511  1.053   1.435   0.000   0.000   0.000   5           -2          -3          0
H13   -2.413  0.945   -1.708  0.000   0.000   0.000   -14         13          -2          0
H14   -2.006  -0.390  -0.611  0.000   0.000   0.000   -38         5           -4          0
H15   0.010   1.739   -1.613  0.000   0.000   0.000   163         -179        -5          0
H16   1.419   -1.948  -2.041  0.000   0.000   0.000   186         -255        -3          0
H17   1.712   0.181   0.885   0.000   0.000   0.000   -23         -23         -4          0
H18   2.738   -0.884  1.774   0.000   0.000   0.000   -3          -23         -6          0

Sum of the work: 1115 meV. Energy above the relaxed shape: 1076 meV